Computed conformers of N[C@@H]1C[C@H]1C(=O)N(C=O)C(=O)c1cnc(OC(F)(F)F)cn1 (isolated molecules, atoms numbered as in the SMILES, hydrogens last, ±0.4 kJ/mol)

| conformer | shape | energy above the lowest (kJ/mol) |
| --- | --- | --- |
| 1 | H23-N1-C2-C3 149°; C3-C4-C5-O6 12°; C4-C5-N7-C8 -45°; C5-N7-C8-O9 1°; C5-N7-C10-O11 149° | 0.00 |
| 2 | H23-N1-C2-C3 152°; C3-C4-C5-O6 11°; C4-C5-N7-C8 165°; C5-N7-C8-O9 164°; C5-N7-C10-O11 -33° | 3.82 |
| 3 | H23-N1-C2-C3 -80°; C3-C4-C5-O6 34°; C4-C5-N7-C8 -165°; C5-N7-C8-O9 -165°; C5-N7-C10-O11 36° | 6.44 |
| 4 | H23-N1-C2-C3 23°; C3-C4-C5-O6 12°; C4-C5-N7-C8 168°; C5-N7-C8-O9 163°; C5-N7-C10-O11 -34° | 8.62 |